Calculated effects of one substituent (gas phase, 298.15 K, from a machine-learned potential, ±0.02 eV)

Bond dissociation enthalpy:

substituent,molecule,product,bond dissociation enthalpy (eV)
isopropyl,CC(C)CNc1cccc(C(=O)O)c1,CC(C)CNc1cc[c]c(C(=O)O)c1 + [H],4.982
tert-butyl,CC(C)(C)CNc1cccc(C(=O)O)c1,CC(C)(C)CNc1cc[c]c(C(=O)O)c1 + [H],4.979
H,CNc1cccc(C(=O)O)c1,CNc1cc[c]c(C(=O)O)c1 + [H],4.980
mercapto,O=C(O)c1cccc(NCS)c1,O=C(O)c1[c]ccc(NCS)c1 + [H],4.982
acetamido,CC(=O)NCNc1cccc(C(=O)O)c1,CC(=O)NCNc1cc[c]c(C(=O)O)c1 + [H],5.023
bromo,O=C(O)c1cccc(NCBr)c1,O=C(O)c1[c]ccc(NCBr)c1 + [H],4.982
cyano,N#CCNc1cccc(C(=O)O)c1,N#CCNc1cc[c]c(C(=O)O)c1 + [H],4.985
ethynyl,C#CCNc1cccc(C(=O)O)c1,C#CCNc1cc[c]c(C(=O)O)c1 + [H],4.978
ethyl,CCCNc1cccc(C(=O)O)c1,CCCNc1cc[c]c(C(=O)O)c1 + [H],4.979
phenyl,O=C(O)c1cccc(NCc2ccccc2)c1,O=C(O)c1[c]ccc(NCc2ccccc2)c1 + [H],4.979
methoxy,COCNc1cccc(C(=O)O)c1,COCNc1cc[c]c(C(=O)O)c1 + [H],4.977
dimethylamino,CN(C)CNc1cccc(C(=O)O)c1,CN(C)CNc1cc[c]c(C(=O)O)c1 + [H],4.974

Deprotonation enthalpy:

substituent,molecule,product,deprotonation enthalpy (eV)
acetyl,CC(=O)CCCCCS,CC(=O)[CH-]CCCCS,15.480
nitro,O=[N+]([O-])CCCCCS,O=[N+]([O-])[CH-]CCCCS,15.271
methoxycarbonyl,COC(=O)CCCCCS,COC(=O)[CH-]CCCCS,15.817
carbamoyl,NC(=O)CCCCCS,NC(=O)[CH-]CCCCS,15.828
cyano,N#CCCCCCS,N#C[CH-]CCCCS,16.049
methylsulfonyl,CS(=O)(=O)CCCCCS,CS(=O)(=O)[CH-]CCCCS,15.830
formyl,O=CCCCCCS,O=C[CH-]CCCCS,15.324
carboxy,O=C(O)CCCCCS,O=C(O)[CH-]CCCCS,15.834

substituent,molecule,product,deprotonation enthalpy (eV)
methylsulfonyl,CS(=O)(=O)CNC(=O)OCF,CS(=O)(=O)[CH-]NC(=O)OCF,15.483
formyl,O=CCNC(=O)OCF,O=C[CH-]NC(=O)OCF,15.008
cyano,N#CCNC(=O)OCF,N#C[CH-]NC(=O)OCF,15.576
acetyl,CC(=O)CNC(=O)OCF,CC(=O)[CH-]NC(=O)OCF,15.187
methoxycarbonyl,COC(=O)CNC(=O)OCF,COC(=O)[CH-]NC(=O)OCF,15.497
nitro,O=C(NC[N+](=O)[O-])OCF,O=C(N[CH-][N+](=O)[O-])OCF,14.852
carbamoyl,NC(=O)CNC(=O)OCF,NC(=O)[CH-]NC(=O)OCF,15.609
carboxy,O=C(O)CNC(=O)OCF,O=C(O)[CH-]NC(=O)OCF,15.351